## Bond dissociation enthalpy by substituent, computed (gas phase, 298.15 K, ±0.5 kcal/mol)

| substituent | molecule | product | bond dissociation enthalpy (kcal/mol) |
| --- | --- | --- | --- |
| dimethylamino | CCCCCN(C)C | CCC[CH]CN(C)C + [H] | 98.5 |
| aminomethyl | CCCCCCN | CCC[CH]CCN + [H] | 98.6 |
| isopropyl | CCCCCC(C)C | CCC[CH]CC(C)C + [H] | 98.8 |
| benzyl | CCCCCCc1ccccc1 | CCC[CH]CCc1ccccc1 + [H] | 98.9 |
| vinyl | C=CCCCCC | C=CC[CH]CCC + [H] | 99.2 |
| phenyl | CCCCCc1ccccc1 | CCC[CH]Cc1ccccc1 + [H] | 99.3 |
| nitro | CCCCC[N+](=O)[O-] | CCC[CH]C[N+](=O)[O-] + [H] | 99.6 |
| methoxycarbonyl | CCCCCC(=O)OC | CCC[CH]CC(=O)OC + [H] | 99.7 |

| substituent | molecule | product | bond dissociation enthalpy (kcal/mol) |
| --- | --- | --- | --- |
| acetoxy | CC(=O)NCNC(=O)c1cccc(OC(C)=O)c1 | CC(=O)N[CH]NC(=O)c1cccc(OC(C)=O)c1 + [H] | 90.8 |
| vinyl | C=Cc1cccc(C(=O)NCNC(C)=O)c1 | C=Cc1cccc(C(=O)N[CH]NC(C)=O)c1 + [H] | 90.9 |
| H | CC(=O)NCNC(=O)c1ccccc1 | CC(=O)N[CH]NC(=O)c1ccccc1 + [H] | 91.2 |
| aminomethyl | CC(=O)NCNC(=O)c1cccc(CN)c1 | CC(=O)N[CH]NC(=O)c1cccc(CN)c1 + [H] | 91.3 |
| amino | CC(=O)NCNC(=O)c1cccc(N)c1 | CC(=O)N[CH]NC(=O)c1cccc(N)c1 + [H] | 91.3 |
| carboxy | CC(=O)NCNC(=O)c1cccc(C(=O)O)c1 | CC(=O)N[CH]NC(=O)c1cccc(C(=O)O)c1 + [H] | 91.4 |
| trifluoromethyl | CC(=O)NCNC(=O)c1cccc(C(F)(F)F)c1 | CC(=O)N[CH]NC(=O)c1cccc(C(F)(F)F)c1 + [H] | 91.8 |
| cyano | CC(=O)NCNC(=O)c1cccc(C#N)c1 | CC(=O)N[CH]NC(=O)c1cccc(C#N)c1 + [H] | 91.9 |

| substituent | molecule | product | bond dissociation enthalpy (kcal/mol) |
| --- | --- | --- | --- |
| methoxycarbonyl | COC(=O)COCOCS(C)=O | COC(=O)COC[O] + [CH2]S(C)=O | 82.3 |
| aminomethyl | CS(=O)COCOCCN | [CH2]S(C)=O + NCCOC[O] | 83.0 |
| methoxymethyl | COCCOCOCS(C)=O | COCCOC[O] + [CH2]S(C)=O | 83.6 |
| H | COCOCS(C)=O | COC[O] + [CH2]S(C)=O | 83.7 |
| 2-thienyl | CS(=O)COCOCc1cccs1 | [CH2]S(C)=O + [O]COCc1cccs1 | 83.7 |
| 4-pyridyl | CS(=O)COCOCc1ccncc1 | [CH2]S(C)=O + [O]COCc1ccncc1 | 83.7 |
| carbamoyl | CS(=O)COCOCC(N)=O | [CH2]S(C)=O + NC(=O)COC[O] | 83.9 |